Reaction enthalpies from bond strengths, computed (isolated molecules, 298.15 K, bond dissociation enthalpies in kcal/mol, from a machine-learned potential, ±0.4 kcal/mol)

FC1OC1Cl + F -> FC1OC1F + Cl: ΔH 0.6 kcal/mol
  broken: C-Cl in FC1OC1Cl 88.3, F-H in F 136.3
  formed: C-F in FC1OC1F 121.0, Cl-H in Cl 103.0

FCC1OC1C1CO1 + Cl -> ClC1OC1C1CO1 + CF: ΔH 9.8 kcal/mol
  broken: C-C in FCC1OC1C1CO1 96.8, Cl-H in Cl 103.0
  formed: C-Cl in ClC1OC1C1CO1 89.0, C-H in CF 101.0